Conformers (calculated, gas phase, atoms numbered as in the SMILES, hydrogens last, from a machine-learned potential, ±0.4 kJ/mol):

O=[N+]([O-])[C@@H]1C[C@@H](C[C@H]2C[C@H]3CCSC[C@H]3OC[C@H]2Br)CCO1:

| conformer | shape | ΔE (kJ/mol) |
| --- | --- | --- |
| 1 | O1-N2-C4-C5 -78°; C5-C6-C7-C8 -164°; C6-C7-C8-C9 76° | 0.0 |
| 2 | O1-N2-C4-C5 98°; C5-C6-C7-C8 -57°; C6-C7-C8-C9 179° | 7.6 |
| 3 | O1-N2-C4-C5 97°; C5-C6-C7-C8 -157°; C6-C7-C8-C9 77° | 9.2 |

CC(=O)Nc1cc(-c2ccc(C#N)cc2)[nH]n1:

| conformer | shape | ΔE (kJ/mol) |
| --- | --- | --- |
| 1 | C1-C2-N4-C5 178°; C2-N4-C5-C6 2°; C6-C7-C8-C9 155° | 0.0 |
| 2 | C1-C2-N4-C5 -4°; C2-N4-C5-C6 14°; C6-C7-C8-C9 153° | 16.3 |
| 3 | C1-C2-N4-C5 -1°; C2-N4-C5-C6 179°; C6-C7-C8-C9 151° | 16.6 |
| 4 | C1-C2-N4-C5 176°; C2-N4-C5-C6 -179°; C6-C7-C8-C9 -29° | 31.9 |

OCCNCc1csnc1F:

| conformer | shape | ΔE (kJ/mol) |
| --- | --- | --- |
| 1 | H12-O1-C2-C3 -43°; O1-C2-C3-N4 58°; C2-C3-N4-C5 -166°; C3-N4-C5-C6 -57°; N4-C5-C6-C7 111°; hydrogen bond O1-H···N4 2.28 Å | 0.0 |
| 2 | H12-O1-C2-C3 35°; O1-C2-C3-N4 -53°; C2-C3-N4-C5 -77°; C3-N4-C5-C6 -58°; N4-C5-C6-C7 113°; hydrogen bond O1-H···N4 2.20 Å | 0.6 |
| 3 | H12-O1-C2-C3 -47°; O1-C2-C3-N4 56°; C2-C3-N4-C5 -170°; C3-N4-C5-C6 76°; N4-C5-C6-C7 13°; hydrogen bond O1-H···N4 2.27 Å | 1.4 |
| 4 | H12-O1-C2-C3 41°; O1-C2-C3-N4 -58°; C2-C3-N4-C5 171°; C3-N4-C5-C6 -178°; N4-C5-C6-C7 18°; hydrogen bond O1-H···N4 2.28 Å | 2.3 |
| 5 | H12-O1-C2-C3 173°; O1-C2-C3-N4 -62°; C2-C3-N4-C5 175°; C3-N4-C5-C6 79°; N4-C5-C6-C7 21° | 3.7 |

C#C[C@@H]1O[C@@H]1S(C)(=O)=O:

| conformer | shape | ΔE (kJ/mol) |
| --- | --- | --- |
| 1 | O4-C5-S6-C7 -15° | 0.0 |
| 2 | O4-C5-S6-C7 70° | 3.1 |
| 3 | O4-C5-S6-C7 -139° | 6.5 |

15
C#C[C@@H]1O[C@@H]1S(C)(=O)=O conformer 1, 0.0 kJ/mol
C 0.85 1.41 2.16
C 0.30 1.48 1.10
C -0.36 1.64 -0.18
O -1.53 0.84 -0.44
C -0.38 0.60 -1.21
S 0.41 -1.01 -1.06
C -0.29 -1.71 0.39
O 1.81 -0.79 -0.88
O -0.07 -1.76 -2.19
H 1.35 1.33 3.10
H -0.45 2.66 -0.52
H -0.43 0.88 -2.26
H -0.03 -1.10 1.25
H 0.18 -2.69 0.46
H -1.36 -1.79 0.27

15
C#C[C@@H]1O[C@@H]1S(C)(=O)=O conformer 2, 3.1 kJ/mol
C 0.04 -0.72 3.21
C -0.29 -0.00 2.30
C -0.71 0.94 1.30
O -1.57 0.48 0.25
C -0.28 0.93 -0.10
S 0.84 -0.29 -0.77
C 0.10 -0.60 -2.34
O 0.76 -1.49 0.00
O 2.08 0.39 -0.96
H 0.34 -1.38 3.99
H -0.99 1.91 1.69
H -0.22 1.86 -0.65
H 0.71 -1.37 -2.81
H 0.10 0.31 -2.93
H -0.91 -0.97 -2.18

15
C#C[C@@H]1O[C@@H]1S(C)(=O)=O conformer 3, 6.5 kJ/mol
C 0.65 2.16 1.55
C -0.11 1.24 1.42
C -1.08 0.18 1.27
O -0.75 -1.12 1.77
C -0.89 -0.97 0.38
S 0.61 -1.19 -0.59
C 0.48 0.10 -1.78
O 0.45 -2.44 -1.27
O 1.74 -0.94 0.25
H 1.34 2.96 1.67
H -2.11 0.47 1.46
H -1.74 -1.46 -0.08
H 1.33 -0.02 -2.45
H 0.53 1.06 -1.27
H -0.45 -0.01 -2.33

CCO[C@@H]1CC[C@@H](F)[C@@](C)(C(F)F)[C@@H]1C(=O)O:

| conformer | shape | ΔE (kJ/mol) |
| --- | --- | --- |
| 1 | C1-C2-O3-C4 176°; C2-O3-C4-C5 -162°; C7-C9-C11-F12 -175°; C9-C14-C15-O16 120°; C14-C15-O17-H34 -178°; O3 on C4 equatorial; F8 on C7 equatorial; C10 on C9 equatorial; C11 on C9 axial; C15 on C14 axial | 0.0 |
| 2 | C1-C2-O3-C4 -71°; C2-O3-C4-C5 -127°; C7-C9-C11-F12 54°; C9-C14-C15-O16 -4°; C14-C15-O17-H34 18°; O3 on C4 equatorial; F8 on C7 equatorial; C10 on C9 equatorial; C11 on C9 axial; C15 on C14 axial; hydrogen bond O17-H···O3 1.75 Å | 9.7 |
| 3 | C1-C2-O3-C4 -81°; C2-O3-C4-C5 -89°; C7-C9-C11-F12 -175°; C9-C14-C15-O16 111°; C14-C15-O17-H34 -179°; O3 on C4 equatorial; F8 on C7 equatorial; C10 on C9 equatorial; C11 on C9 axial; C15 on C14 axial | 9.8 |
| 4 | C1-C2-O3-C4 175°; C2-O3-C4-C5 -165°; C7-C9-C11-F12 -71°; C9-C14-C15-O16 121°; C14-C15-O17-H34 -178°; O3 on C4 equatorial; F8 on C7 equatorial; C10 on C9 equatorial; C11 on C9 axial; C15 on C14 axial | 10.8 |
| 5 | C1-C2-O3-C4 81°; C2-O3-C4-C5 -153°; C7-C9-C11-F12 -62°; C9-C14-C15-O16 -55°; C14-C15-O17-H34 178°; O3 on C4 equatorial; F8 on C7 equatorial; C10 on C9 equatorial; C11 on C9 axial; C15 on C14 axial | 15.3 |

CCO[C@@H]1CC[C@@H](F)[C@](C)(C(F)F)[C@@H]1C(=O)O:

| conformer | shape | ΔE (kJ/mol) |
| --- | --- | --- |
| 1 | C1-C2-O3-C4 175°; C2-O3-C4-C5 -165°; C7-C9-C11-F12 -58°; C9-C14-C15-O16 121°; C14-C15-O17-H34 -179°; O3 on C4 equatorial; F8 on C7 equatorial; C10 on C9 axial; C11 on C9 equatorial; C15 on C14 axial | 0.0 |
| 2 | C1-C2-O3-C4 80°; C2-O3-C4-C5 -156°; C7-C9-C11-F12 -59°; C9-C14-C15-O16 -60°; C14-C15-O17-H34 179°; O3 on C4 equatorial; F8 on C7 equatorial; C10 on C9 axial; C11 on C9 equatorial; C15 on C14 axial | 0.7 |
| 3 | C1-C2-O3-C4 -174°; C2-O3-C4-C5 -74°; C7-C9-C11-F12 73°; C9-C14-C15-O16 -49°; C14-C15-O17-H34 178°; O3 on C4 equatorial; F8 on C7 equatorial; C10 on C9 axial; C11 on C9 equatorial; C15 on C14 axial | 0.9 |
| 4 | C1-C2-O3-C4 -177°; C2-O3-C4-C5 -81°; C7-C9-C11-F12 -56°; C9-C14-C15-O16 -6°; C14-C15-O17-H34 180°; O3 on C4 axial; F8 on C7 axial; C10 on C9 equatorial; C11 on C9 axial; C15 on C14 equatorial | 4.6 |
| 5 | C1-C2-O3-C4 113°; C2-O3-C4-C5 -68°; C7-C9-C11-F12 76°; C9-C14-C15-O16 -2°; C14-C15-O17-H34 15°; O3 on C4 equatorial; F8 on C7 equatorial; C10 on C9 axial; C11 on C9 equatorial; C15 on C14 axial; hydrogen bond O17-H···O3 1.76 Å | 8.5 |